# Calculated geometry (gas phase, Å, at the energy minimum)

## C=C(C)/C=C/C(=O)OCc1ccc([N+](=O)[O-])cc1, C13H13NO4

31
C=C(C)/C=C/C(=O)OCc1ccc([N+](=O)[O-])cc1 C13H13NO4
C 2.6596 2.2352 -1.1590
C 2.1361 1.1002 -3.2432
H -1.7584 -3.8746 1.4032
H -1.3914 -1.8030 4.9415
C -1.0944 1.7118 -1.3607
C -1.9436 -2.4759 3.0178
O 4.7894 1.1130 -3.7646
N 4.4735 1.6298 -2.7030
H -2.0523 -3.5287 4.8511
H -2.7301 -4.4508 2.7616
C -2.4862 -3.5790 2.1598
O -1.4860 0.4654 -0.7555
C 0.7903 1.1329 -2.9079
H -1.3334 2.5280 -0.6838
H -2.0691 -1.6488 0.3657
H 0.9786 2.6858 0.0957
C -1.6858 -0.9395 1.0840
C 1.3085 2.2566 -0.8391
H -1.7034 1.7817 -2.2576
O 5.2579 2.1271 -1.9091
H 2.4851 0.6643 -4.1657
H 0.0607 0.7086 -3.5846
C -1.5728 -1.2141 2.3921
C -1.7875 -2.6121 4.3438
O -0.8212 1.2833 1.2367
C 3.0458 1.6548 -2.3565
H 3.4059 2.6540 -0.5028
H -1.1778 -0.4368 3.0366
C -1.2775 0.3811 0.5763
H -3.3873 -3.2580 1.6364
C 0.3669 1.7074 -1.7091

Rotational constants (GHz): 0.822, 0.151, 0.143

## C=C(C)/C=C\C(=O)OCc1ccc([N+](=O)[O-])cc1, C13H13NO4

31
C=C(C)/C=C\C(=O)OCc1ccc([N+](=O)[O-])cc1 C13H13NO4
H 2.2983 -3.6296 -1.0089
H -3.0379 -0.9242 -0.8655
H -3.2597 -1.3909 0.8388
C 0.3529 -2.9566 -0.9641
C 1.6757 -2.7425 -1.0365
C -2.5532 -1.0156 0.1036
C -1.2756 2.5588 0.0475
O -1.5319 -2.0292 0.0400
C 2.4308 -1.4887 -1.0808
H -0.0034 -3.9690 -0.8277
H 1.1178 -0.1392 -0.0405
H -1.1815 3.3975 -0.6238
H -1.5479 -0.3996 2.5274
O 0.2858 3.9684 2.9023
O -0.8913 -1.1434 -1.9248
H 4.3849 -0.6942 -1.2404
H 2.5117 0.6238 -0.8097
C -0.8790 1.6146 2.2518
H -2.2073 1.2437 -1.3661
C 1.7609 -0.1549 -0.9231
C -1.4721 0.4310 1.8385
H -0.4903 1.7410 3.2497
C -0.7950 2.6586 1.3427
C -1.8559 1.3616 -0.3514
C 3.7634 -1.5780 -1.2195
H 4.2534 -2.5369 -1.3173
N -0.1688 3.9177 1.7689
H 1.1334 0.0784 -1.7800
O -0.1403 4.8365 0.9640
C -0.7164 -1.9348 -1.0334
C -1.9614 0.2955 0.5383

Rotational constants (GHz): 0.630, 0.253, 0.207

## O=C(N[C@H]1NCC[C@H]2[C@H](S)CCS[C@H]2N1)N[C@H]1Cc2ccccc21, C17H24N4OS2

48
O=C(N[C@H]1NCC[C@H]2[C@H](S)CCS[C@H]2N1)N[C@H]1Cc2ccccc21 C17H24N4OS2
C -2.0125 -0.7536 -1.6554
H 1.7709 1.6196 -0.7387
C 0.0863 -2.2262 -1.2660
C 1.6140 -2.1044 0.6642
H 0.7965 0.2736 -3.4055
C -1.4852 -1.6165 0.6327
C 1.6905 2.4408 -0.0272
S -3.1697 -1.3000 -2.9551
H -1.1370 -2.5790 2.5175
C -1.3689 -1.9149 -0.8643
C -0.9726 0.2372 -2.1657
N 0.6792 -1.9915 1.7678
H 0.2564 -3.2983 -1.0970
C -1.9547 3.5152 0.7265
N 1.0770 -1.4410 -0.5233
C 0.2761 2.8637 0.3259
C -0.6639 2.5189 2.5457
H 1.1214 -0.0138 1.8284
H -0.6551 -0.2948 -4.2324
C -0.8877 3.4227 -0.1729
H -2.5406 -1.7014 0.8992
H 1.8336 -3.1625 0.4354
N 1.9538 0.5441 1.6839
H 2.3763 3.2371 -0.3097
H -0.6444 -3.5498 1.1374
H -2.3059 -2.0978 -3.5973
H 2.5676 2.5126 2.0323
C 0.3817 2.4381 1.6432
H 1.8620 -1.2707 -1.1405
H -1.1868 -0.5836 0.8281
H -0.9916 3.7653 -1.1935
H -2.6756 -0.2184 -0.9731
C 1.8130 1.9628 1.4722
C -0.1090 -0.3186 -3.2906
H 3.6722 -1.8944 0.5991
H 1.1072 -2.4443 2.5656
H -1.9391 -2.8206 -1.0780
S 0.3512 -2.0666 -3.0455
H -0.5919 2.1827 3.5708
H -1.4716 1.1367 -2.5275
C -1.8481 3.0729 2.0490
C 3.0144 -0.1106 1.1541
N 2.8669 -1.5074 1.0661
H -2.8932 3.9383 0.3951
C -0.6619 -2.5258 1.5394
H -2.7057 3.1678 2.7005
H -0.3415 0.5226 -1.3224
O 4.0460 0.4338 0.8010

Rotational constants (GHz): 0.258, 0.190, 0.146

## O=C(N[C@H]1NCC[C@H]2[C@@H](S)CCS[C@@H]2N1)N[C@@H]1Cc2ccccc21, C17H24N4OS2

48
O=C(N[C@H]1NCC[C@H]2[C@@H](S)CCS[C@@H]2N1)N[C@@H]1Cc2ccccc21 C17H24N4OS2
H -1.1642 4.4519 -3.8987
C -1.2068 1.7866 -2.4751
H 0.3090 -4.0689 6.5953
H 2.3167 -1.6099 2.8322
H 1.5323 -0.1602 7.8918
H 1.4188 -3.8487 3.2797
C 0.4272 -0.8756 1.1478
H 0.5628 0.9141 -3.2832
H -2.3774 0.6115 -1.2923
C -0.5204 -0.0204 -0.9245
H 0.4582 4.9528 -3.4601
N 0.4986 -0.6931 2.5067
C -0.4795 1.0406 -3.5970
O 1.1784 -1.6268 0.5439
S -0.2992 3.2903 -1.9809
H -0.8605 -0.6496 -4.8610
C 0.6488 -3.0718 6.3524
C 0.7714 -3.0316 3.5923
H -0.8144 -2.3993 -3.2524
H 0.1267 1.2818 -5.6250
C -0.3970 1.8835 -4.8785
C 1.3474 -0.8407 7.0722
C 0.4008 3.1704 -4.6710
H 0.4601 3.7097 -5.6174
H -0.4503 -2.0179 -0.9859
C -0.4874 -1.4172 -2.9127
C 0.9091 -2.1375 7.3594
H -2.1617 -0.3278 -3.7354
H -2.5413 2.9930 -4.8119
N -1.4545 1.0245 -1.2652
N -0.5586 -0.1529 0.5212
C -0.1805 4.0827 -3.6047
C 1.2958 -1.3474 4.7753
S -2.0011 2.1575 -5.7051
C -1.0743 -0.3511 -3.8317
H 0.4853 0.2934 -1.2344
H -0.3263 -0.3445 2.9663
H 0.6084 -1.3859 -3.0074
C 0.8452 -2.6307 5.0552
H 1.9057 0.5912 5.5474
C 1.5577 -0.4102 5.7591
H 1.4152 2.8908 -4.3757
N -0.9087 -1.2876 -1.5195
H -0.2330 -3.1946 3.2035
H 0.7671 -2.4197 8.3936
H -0.8910 0.6813 0.9766
C 1.3259 -1.5869 3.2790
H -2.1844 2.1006 -2.8441

Rotational constants (GHz): 0.617, 0.069, 0.064

## COC(=O)CSC(=O)CB(O)O, C5H9BO5S

21
COC(=O)CSC(=O)CB(O)O C5H9BO5S
S 0.9882 1.4387 0.9715
C 0.5040 -1.1392 1.8350
O -0.5733 0.0279 -0.5805
H -1.0392 -3.8374 2.6294
H 1.4055 0.9444 -2.2873
H -1.5714 0.5863 -2.1881
C -0.1820 -3.3349 2.1977
H 1.3497 2.5075 -1.4956
C 0.7452 1.6419 -1.7604
O 1.5123 -1.5328 1.3168
H -0.0747 -3.5871 1.1465
O -0.4470 -1.9334 2.3411
H 0.7292 -3.6017 2.7261
H -0.9653 3.1985 -4.1953
O -0.2252 3.0728 -3.5968
O -1.5732 1.2985 -2.8414
H -0.9472 0.4260 1.9519
H 0.4038 0.5870 3.0800
C 0.2592 0.9139 -0.5440
B -0.4255 2.0134 -2.7695
C 0.1271 0.3097 2.0630

Rotational constants (GHz): 1.737, 0.374, 0.335

## NC(=O)c1cccc(S(=O)(=O)NCCl)c1, C8H9ClN2O3S

24
NC(=O)c1cccc(S(=O)(=O)NCCl)c1 C8H9ClN2O3S
H -1.0159 1.9900 2.4259
S 0.7798 2.2021 0.3289
H 2.8769 0.3999 -0.3841
H -1.3918 0.5322 -0.3906
N 0.9794 2.0548 1.9540
C 0.6720 -2.0246 -1.2679
H 0.6174 -3.0453 -1.6178
N -2.8985 -1.2705 -1.5600
C 1.8938 -1.4097 -1.0255
Cl -0.2320 -0.1917 2.8997
H 0.1063 1.9406 3.8127
O 1.9736 2.8292 -0.1272
H 2.8140 -1.9468 -1.2026
C -0.4880 -0.0242 -0.5926
C 1.9357 -0.1005 -0.5613
C -1.7993 -2.0526 -1.3705
H 1.9209 1.8043 2.2184
O -0.5142 2.7715 0.1459
H -3.7285 -1.7431 -1.8706
C -0.5208 -1.3308 -1.0706
H -2.8023 -0.2990 -1.7871
C -0.0729 1.6079 2.7977
C 0.7398 0.5727 -0.3357
O -1.8453 -3.2664 -1.4189

Rotational constants (GHz): 0.704, 0.339, 0.305